Tautomeric equilibria (computed, isolated molecules, 298.15 K, ±1.5 kJ/mol)

| tautomer A | tautomer B | ΔH (A to B) (kJ/mol) | ΔG (A to B) (kJ/mol) | B at equilibrium (%) |
| --- | --- | --- | --- | --- |
| [N-]=[N+]=CC(=O)CCCl | [N-]=[N+]=CC(O)=CCCl | 61 | 61 | <1 |